**Calculated bond strengths (isolated molecules, 298.15 K, some bonds left out, ±0.5 kcal/mol)**

N#CCC(=O)c1cccc(N)c1

bond: radicals formed; bond dissociation enthalpy (kcal/mol)
C-C: [C]#N + [CH2]C(=O)c1cccc(N)c1; 112.2
C-C: [CH2]C#N + Nc1cccc([C]=O)c1; 74.7
C-C: N#CC[C]=O + Nc1c[c]ccc1; 100.4
C-N: N#CCC(=O)c1c[c]ccc1 + [NH2] (amino radical); 105.1
C-H: N#C[CH]C(=O)c1cccc(N)c1 + [H] (hydrogen atom); 90.4
C-H: N#CCC(=O)c1[c]ccc(N)c1 + [H] (hydrogen atom); 112.8
C-H: N#CCC(=O)c1c[c]cc(N)c1 + [H] (hydrogen atom); 112.9
C-H: N#CCC(=O)c1cc[c]c(N)c1 + [H] (hydrogen atom); 113.4
N-H: N#CCC(=O)c1cccc([NH])c1 + [H] (hydrogen atom); 92.7
C-H: N#CCC(=O)c1[c]c(N)ccc1 + [H] (hydrogen atom); 112.3

C=CC(C(N)=O)S(C)=O

C-C: [CH]=C (vinyl radical) + CS(=O)[CH]C(N)=O; 97.7
C-C: C=C[CH]S(C)=O + N[C]=O; 75.6
C-N: C=CC([C]=O)S(C)=O + [NH2] (amino radical); 104.6
C-S: C=C[CH]C(N)=O + C[S]=O; 39.3
C-S: C=CC([S]=O)C(N)=O + [CH3] (methyl radical); 57.1
C-H: [CH]=CC(C(N)=O)S(C)=O + [H] (hydrogen atom); 111.3
C-H: C=[C]C(C(N)=O)S(C)=O + [H] (hydrogen atom); 109.5
C-H: C=C[C](C(N)=O)S(C)=O + [H] (hydrogen atom); 84.6
N-H: C=CC(C([NH])=O)S(C)=O + [H] (hydrogen atom); 113.8
C-H: [CH2]S(=O)C(C=C)C(N)=O + [H] (hydrogen atom); 102.7

OCCC(=S)Br

C-O: [OH] (hydroxyl radical) + [CH2]CC(=S)Br; 94.6
C-C: [CH2]O + [CH2]C(=S)Br; 71.0
C-C: [CH2]CO + S=[C]Br; 85.4
C-Br: OCC[C]=S + [Br] (bromine atom); 63.1
O-H: [O]CCC(=S)Br + [H] (hydrogen atom); 105.9
C-H: O[CH]CC(=S)Br + [H] (hydrogen atom); 94.9
C-H: OC[CH]C(=S)Br + [H] (hydrogen atom); 83.2

O=[N+]([O-])c1ncnc(N=Nc2cccc3c2CCNC3)n1

C-N: O=[N+]([O-])c1n[c]ncn1 + [N]=Nc1cccc2c1CCNC2; 67.5
C-N: [N]=Nc1ncnc([N+](=O)[O-])n1 + [c]1cccc2c1CCNC2; 74.8
C-H: O=[N+]([O-])c1n[c]nc(N=Nc2cccc3c2CCNC3)n1 + [H] (hydrogen atom); 110.2
C-H: O=[N+]([O-])c1ncnc(N=Nc2[c]ccc3c2CCNC3)n1 + [H] (hydrogen atom); 114.5
C-H: O=[N+]([O-])c1ncnc(N=Nc2c[c]cc3c2CCNC3)n1 + [H] (hydrogen atom); 112.9
C-H: O=[N+]([O-])c1ncnc(N=Nc2cc[c]c3c2CCNC3)n1 + [H] (hydrogen atom); 112.5
C-H: O=[N+]([O-])c1ncnc(N=Nc2cccc3c2[CH]CNC3)n1 + [H] (hydrogen atom); 85.0
C-H: O=[N+]([O-])c1ncnc(N=Nc2cccc3c2C[CH]NC3)n1 + [H] (hydrogen atom); 92.7
N-H: O=[N+]([O-])c1ncnc(N=Nc2cccc3c2CC[N]C3)n1 + [H] (hydrogen atom); 95.1
C-H: O=[N+]([O-])c1ncnc(N=Nc2cccc3c2CCN[CH]3)n1 + [H] (hydrogen atom); 76.9

COC(=O)CC(=O)CC(C)C

C-O: [CH3] (methyl radical) + CC(C)CC(=O)CC([O])=O; 88.8
C-O: C[O] (methoxy radical) + CC(C)CC(=O)C[C]=O; 100.1
C-C: CO[C]=O + [CH2]C(=O)CC(C)C; 86.5
C-C: [CH2]C(=O)OC + CC(C)C[C]=O; 78.3
C-C: COC(=O)C[C]=O + [CH2]C(C)C; 85.3
C-C: [CH2]C(=O)CC(=O)OC + C[CH]C (isopropyl radical); 82.5
C-C: C[CH]CC(=O)CC(=O)OC + [CH3] (methyl radical); 88.6
C-H: COC(=O)[CH]C(=O)CC(C)C + [H] (hydrogen atom); 93.3
C-H: COC(=O)CC(=O)[CH]C(C)C + [H] (hydrogen atom); 91.9
C-H: COC(=O)CC(=O)C[C](C)C + [H] (hydrogen atom); 96.8
C-H: [CH2]C(C)CC(=O)CC(=O)OC + [H] (hydrogen atom); 102.1

CS(=O)C=C(c1ccc(C(F)(F)F)cc1)C1CC1

C-S: [CH3] (methyl radical) + O=[S]C=C(c1ccc(C(F)(F)F)cc1)C1CC1; 49.9
C-S: C[S]=O + [CH]=C(c1ccc(C(F)(F)F)cc1)C1CC1; 63.1
C-C: CS(=O)C=[C]C1CC1 + FC(F)(F)c1cc[c]cc1; 108.9
C-C: CS(=O)C=C(c1cc[c]cc1)C1CC1 + F[C](F)F; 110.4
C-F: CS(=O)C=C(c1ccc([C](F)F)cc1)C1CC1 + [F] (fluorine atom); 118.4
C-C: CS(=O)C=[C]c1ccc(C(F)(F)F)cc1 + [CH]1CC1; 100.5
C-H: [CH2]S(=O)C=C(c1ccc(C(F)(F)F)cc1)C1CC1 + [H] (hydrogen atom); 101.5
C-H: CS(=O)[C]=C(c1ccc(C(F)(F)F)cc1)C1CC1 + [H] (hydrogen atom); 106.0
C-H: CS(=O)C=C(c1[c]cc(C(F)(F)F)cc1)C1CC1 + [H] (hydrogen atom); 112.9
C-H: CS(=O)C=C(c1c[c]c(C(F)(F)F)cc1)C1CC1 + [H] (hydrogen atom); 114.2
C-H: CS(=O)C=C([C]1CC1)c1ccc(C(F)(F)F)cc1 + [H] (hydrogen atom); 95.1
C-H: CS(=O)C=C(c1ccc(C(F)(F)F)cc1)C1[CH]C1 + [H] (hydrogen atom); 109.2

C=CCCC(=O)OC(C)=O

C-C: [CH]=C (vinyl radical) + [CH2]CC(=O)OC(C)=O; 100.8
C-C: [CH2]C=C (allyl radical) + [CH2]C(=O)OC(C)=O; 71.0
C-C: [CH2]CC=C + CC(=O)O[C]=O; 90.4
C-O: C=CCC[C]=O + CC([O])=O; 89.6
C-O: C=CCCC([O])=O + C[C]=O (acetyl radical); 90.1
C-C: C=CCCC(=O)O[C]=O + [CH3] (methyl radical); 90.9
C-H: [CH]=CCCC(=O)OC(C)=O + [H] (hydrogen atom); 111.5
C-H: C=[C]CCC(=O)OC(C)=O + [H] (hydrogen atom); 108.1
C-H: C=C[CH]CC(=O)OC(C)=O + [H] (hydrogen atom); 87.0
C-H: C=CC[CH]C(=O)OC(C)=O + [H] (hydrogen atom); 93.9
C-H: [CH2]C(=O)OC(=O)CCC=C + [H] (hydrogen atom); 98.3

CC(C)c1cc(C=O)nc(O)n1

C-C: [CH3] (methyl radical) + C[CH]c1cc(C=O)nc(O)n1; 77.6
C-C: C[CH]C (isopropyl radical) + O=Cc1c[c]nc(O)n1; 99.9
C-C: CC(C)c1c[c]nc(O)n1 + [CH]=O (formyl radical); 92.3
C-O: CC(C)c1cc(C=O)n[c]n1 + [OH] (hydroxyl radical); 118.0
C-H: [CH2]C(C)c1cc(C=O)nc(O)n1 + [H] (hydrogen atom); 102.5
C-H: C[C](C)c1cc(C=O)nc(O)n1 + [H] (hydrogen atom); 86.1
C-H: CC(C)c1[c]c(C=O)nc(O)n1 + [H] (hydrogen atom); 117.5
C-H: CC(C)c1cc([C]=O)nc(O)n1 + [H] (hydrogen atom); 93.6
O-H: CC(C)c1cc(C=O)nc([O])n1 + [H] (hydrogen atom); 103.9